Bond dissociation enthalpy by substituent, calculated (gas phase, 298.15 K, from a machine-learned potential, ±2 kJ/mol)

substituent: molecule, product, bond dissociation enthalpy (kJ/mol)
- H: CCC(=O)c1ccccc1, CCC(=O)c1[c]cccc1 + [H], 467.1
- tert-butyl: CCC(=O)c1cccc(C(C)(C)C)c1, CCC(=O)c1[c]c(C(C)(C)C)ccc1 + [H], 461.9
- phenyl: CCC(=O)c1cccc(-c2ccccc2)c1, CCC(=O)c1[c]c(-c2ccccc2)ccc1 + [H], 466.4
- hydroxy: CCC(=O)c1cccc(O)c1, CCC(=O)c1[c]c(O)ccc1 + [H], 478.3
- benzyl: CCC(=O)c1cccc(Cc2ccccc2)c1, CCC(=O)c1[c]c(Cc2ccccc2)ccc1 + [H], 468.0

- carboxy: O=C(O)C(c1ccccc1)c1ccc(F)cc1, O=C(O)C(c1cc[c]cc1)c1ccc(F)cc1 + [H], 472.9
- H: Fc1ccc(Cc2ccccc2)cc1, Fc1ccc(Cc2cc[c]cc2)cc1 + [H], 472.6
- acetoxy: CC(=O)OC(c1ccccc1)c1ccc(F)cc1, CC(=O)OC(c1cc[c]cc1)c1ccc(F)cc1 + [H], 472.9
- methoxycarbonyl: COC(=O)C(c1ccccc1)c1ccc(F)cc1, COC(=O)C(c1cc[c]cc1)c1ccc(F)cc1 + [H], 472.7
- fluoromethyl: FCC(c1ccccc1)c1ccc(F)cc1, FCC(c1cc[c]cc1)c1ccc(F)cc1 + [H], 472.9

- H: CSCC(C)=O, [CH3] + CC(=O)C[S], 315.0
- methoxy: COCSCC(C)=O, [CH2]OC + CC(=O)C[S], 306.1
- cyclopropyl: CC(=O)CSCC1CC1, CC(=O)C[S] + [CH2]C1CC1, 308.7
- formyl: CC(=O)CSCC=O, CC(=O)C[S] + [CH2]C=O, 284.0
- phenyl: CC(=O)CSCc1ccccc1, CC(=O)C[S] + [CH2]c1ccccc1, 272.3